Calculated conformers (isolated molecules, atoms numbered as in the SMILES, hydrogens last, machine-learned potential, ±0.4 kJ/mol):

**C=CS[C@](F)(Sc1nncn1C(=O)O)[C@@H]1CC[C@@H](C(F)(F)F)C1**

conformer,shape,relative energy (kJ/mol)
1,C1-C2-S3-C4 148°; C2-S3-C4-F5 52°; S3-C4-S6-C7 177°; C4-S6-C7-N8 6°; C10-N11-C12-O13 177°,0.0
2,C1-C2-S3-C4 -135°; C2-S3-C4-F5 43°; S3-C4-S6-C7 176°; C4-S6-C7-N8 88°; C10-N11-C12-O13 -2°,0.4
3,C1-C2-S3-C4 -152°; C2-S3-C4-F5 48°; S3-C4-S6-C7 173°; C4-S6-C7-N8 94°; C10-N11-C12-O13 -8°,2.6
4,C1-C2-S3-C4 -154°; C2-S3-C4-F5 51°; S3-C4-S6-C7 -65°; C4-S6-C7-N8 -9°; C10-N11-C12-O13 -177°,4.2
5,C1-C2-S3-C4 -142°; C2-S3-C4-F5 -164°; S3-C4-S6-C7 -56°; C4-S6-C7-N8 -75°; C10-N11-C12-O13 -1°,5.7

**C=CS[C@]1(CSC)C[C@](C(N)=O)(C(=O)OC)CN1[C@H](C)CSC**

conformer,shape,relative energy (kJ/mol)
1,C1-C2-S3-C4 -148°; C2-S3-C4-C5 176°; S3-C4-C5-S6 47°; C4-C5-S6-C7 177°; C8-C9-C10-N11 -82°; hydrogen bond N11-H···O14 2.06 Å,0.0
2,C1-C2-S3-C4 -143°; C2-S3-C4-C5 59°; S3-C4-C5-S6 -180°; C4-C5-S6-C7 175°; C8-C9-C10-N11 -174°,2.1
3,C1-C2-S3-C4 -148°; C2-S3-C4-C5 60°; S3-C4-C5-S6 -171°; C4-C5-S6-C7 -164°; C8-C9-C10-N11 -176°; hydrogen bond N11-H···O14 2.12 Å,2.3
4,C1-C2-S3-C4 -148°; C2-S3-C4-C5 -178°; S3-C4-C5-S6 -71°; C4-C5-S6-C7 89°; C8-C9-C10-N11 -78°; hydrogen bond N11-H···O14 2.26 Å,9.6
5,C1-C2-S3-C4 -158°; C2-S3-C4-C5 -177°; S3-C4-C5-S6 -65°; C4-C5-S6-C7 -162°; C8-C9-C10-N11 -77°; hydrogen bond N11-H···O14 2.24 Å,15.7

**C=CS[C@]1(CSC)C[C@](C(N)=O)(C(=O)OC)CN1[C@@H](C)CSC**

conformer,shape,relative energy (kJ/mol)
1,C1-C2-S3-C4 -140°; C2-S3-C4-C5 -49°; S3-C4-C5-S6 -158°; C4-C5-S6-C7 -83°; C8-C9-C10-N11 -68°,0.0
2,C1-C2-S3-C4 125°; C2-S3-C4-C5 52°; S3-C4-C5-S6 42°; C4-C5-S6-C7 175°; C8-C9-C10-N11 -164°; hydrogen bond N11-H···O14 2.19 Å,2.8
3,C1-C2-S3-C4 -156°; C2-S3-C4-C5 -178°; S3-C4-C5-S6 -63°; C4-C5-S6-C7 -156°; C8-C9-C10-N11 -86°; hydrogen bond N11-H···O14 2.13 Å,10.8
4,C1-C2-S3-C4 -104°; C2-S3-C4-C5 163°; S3-C4-C5-S6 -60°; C4-C5-S6-C7 -157°; C8-C9-C10-N11 59°; hydrogen bond N11-H···N18 2.24 Å,12.7
5,C1-C2-S3-C4 -151°; C2-S3-C4-C5 176°; S3-C4-C5-S6 51°; C4-C5-S6-C7 177°; C8-C9-C10-N11 -95°,18.0

**C=CS[C@]1(CSC)C[C@@](C(N)=O)(C(=O)OC)CN1[C@H](C)CSC**

conformer,shape,relative energy (kJ/mol)
1,C1-C2-S3-C4 -150°; C2-S3-C4-C5 178°; S3-C4-C5-S6 -60°; C4-C5-S6-C7 -149°; C8-C9-C10-N11 73°; hydrogen bond N11-H···O14 2.15 Å,0.0
2,C1-C2-S3-C4 -122°; C2-S3-C4-C5 57°; S3-C4-C5-S6 44°; C4-C5-S6-C7 174°; C8-C9-C10-N11 -45°,4.4
3,C1-C2-S3-C4 -132°; C2-S3-C4-C5 -166°; S3-C4-C5-S6 -174°; C4-C5-S6-C7 105°; C8-C9-C10-N11 -75°,7.6
4,C1-C2-S3-C4 -150°; C2-S3-C4-C5 180°; S3-C4-C5-S6 -174°; C4-C5-S6-C7 158°; C8-C9-C10-N11 73°; hydrogen bond N11-H···O14 2.19 Å,7.9
5,C1-C2-S3-C4 -149°; C2-S3-C4-C5 176°; S3-C4-C5-S6 47°; C4-C5-S6-C7 171°; C8-C9-C10-N11 78°,9.4

**C=CS[C@]1(CSC)C[C@@](C(N)=O)(C(=O)OC)CN1[C@@H](C)CSC**

conformer,shape,relative energy (kJ/mol)
1,C1-C2-S3-C4 147°; C2-S3-C4-C5 170°; S3-C4-C5-S6 -164°; C4-C5-S6-C7 -159°; C8-C9-C10-N11 166°; hydrogen bond N11-H···O14 2.25 Å,0.0
2,C1-C2-S3-C4 126°; C2-S3-C4-C5 55°; S3-C4-C5-S6 39°; C4-C5-S6-C7 169°; C8-C9-C10-N11 -61°,8.2
3,C1-C2-S3-C4 -146°; C2-S3-C4-C5 171°; S3-C4-C5-S6 -56°; C4-C5-S6-C7 -156°; C8-C9-C10-N11 79°,10.7
4,C1-C2-S3-C4 -141°; C2-S3-C4-C5 173°; S3-C4-C5-S6 -72°; C4-C5-S6-C7 97°; C8-C9-C10-N11 168°; hydrogen bond N11-H···O14 2.08 Å,17.5
5,C1-C2-S3-C4 -151°; C2-S3-C4-C5 174°; S3-C4-C5-S6 172°; C4-C5-S6-C7 119°; C8-C9-C10-N11 172°,26.2

**C=CS[C@]1(OC(F)(F)F)S[C@H](C)[C@@H](NOCN)[C@]1(Cl)NN**

conformer,shape,relative energy (kJ/mol)
1,C1-C2-S3-C4 -128°; C2-S3-C4-O5 -50°; S3-C4-O5-C6 -56°; C4-O5-C6-F7 -34°; C11-C13-N14-O15 -171°; hydrogen bond N20-H···O15 2.05 Å,0.0
2,C1-C2-S3-C4 -140°; C2-S3-C4-O5 86°; S3-C4-O5-C6 -60°; C4-O5-C6-F7 83°; C11-C13-N14-O15 -69°,1.9
3,C1-C2-S3-C4 -106°; C2-S3-C4-O5 -175°; S3-C4-O5-C6 -54°; C4-O5-C6-F7 -156°; C11-C13-N14-O15 -172°; hydrogen bond N20-H···O15 2.05 Å,16.0
4,C1-C2-S3-C4 135°; C2-S3-C4-O5 172°; S3-C4-O5-C6 -60°; C4-O5-C6-F7 -32°; C11-C13-N14-O15 -66°,17.6
5,C1-C2-S3-C4 -147°; C2-S3-C4-O5 -44°; S3-C4-O5-C6 -91°; C4-O5-C6-F7 -83°; C11-C13-N14-O15 -85°; hydrogen bond N21-H···O5 2.27 Å,17.9